**Enthalpies of isomers (computed, gas phase, 298.15 K, from a machine-learned potential, ±0.3 kcal/mol)**

C8H7ClN2O2

isomer: ΔH relative to the lowest isomer listed (kcal/mol)
O=[N+]([O-])c1ccc([C@@H]2N[C@H]2Cl)cc1: 0.0
O=[N+]([O-])c1ccc([C@@H]2N[C@@H]2Cl)cc1: 1.0

C15H21N5OS

CNc1nnc(C(=O)N/C=N/[C@@H]2CC[C@H]3CC[C@H]3C2)cc1S: 0.0
CNc1nnc(C(=O)N/C=N/[C@@H]2CC[C@@H]3CC[C@@H]3C2)cc1S: 2.1
CNc1nnc(C(=O)N/C=N\[C@@H]2CC[C@@H]3CC[C@@H]3C2)cc1S: 3.4
CNc1nnc(C(=O)N/C=N/[C@@H]2CC[C@@H]3CC[C@H]3C2)cc1S: 5.6

C4H10N2O3S

CCNC(=O)NS(C)(=O)=O: 0.0
CC(=O)NCNS(C)(=O)=O: 4.5
CNC(=O)[C@@H](N)S(C)(=O)=O: 11.0
CS(=O)(=O)CNCC(N)=O: 12.3
CC(=O)CS(=O)(=O)NCN: 20.9
C[S@@](=O)NC(=O)NCCO: 21.2
CS(=O)(=O)CC(=N)OCN: 25.1
NCCNS(=O)(=O)CC=O: 30.4